## Bonds broken and formed, calculated (isolated molecules, 298.15 K, bond dissociation enthalpies in kJ/mol, ±3 kJ/mol)

NC(CO)C(=O)NCc1ccc([N+](=O)[O-])cc1 + Cl (hydrogen chloride) -> NC(CO)C(=O)NCCl + O=[N+]([O-])c1ccccc1 (nitrobenzene); broken C-C in NC(CO)C(=O)NCc1ccc([N+](=O)[O-])cc1 403.2, Cl-H in Cl (hydrogen chloride) 431.1; formed C-Cl in NC(CO)C(=O)NCCl 322.7, C-H in O=[N+]([O-])c1ccccc1 (nitrobenzene) 474.3; ΔH 834.3 - 797.0 = 37.3 kJ/mol

CSC1CCN(N(C)C)C(=O)C1 + Cl (hydrogen chloride) -> CCl (chloromethane) + CN(C)N1CCC(S)CC1=O; broken C-S in CSC1CCN(N(C)C)C(=O)C1 310.8, Cl-H in Cl (hydrogen chloride) 431.1; formed C-Cl in CCl (chloromethane) 349.7, S-H in CN(C)N1CCC(S)CC1=O 367.5; ΔH 741.9 - 717.2 = 24.7 kJ/mol